Reaction thermochemistry, computed (gas phase, 298.15 K, ±1.8 to 4 kJ/mol)

{"reaction": "COCC1CC1C(=O)O + [H][H] (hydrogen) → COCCC(C)C(=O)O", "type": "opening of the three-membered ring with hydrogen", "delta_h_kj_per_mol": -142.3}
{"reaction": "COCC1CC1C(=O)O + C (methane) → COCC1CC1C + O=CO (formic acid)", "type": "exchange of groups with methane", "delta_h_kj_per_mol": 49.9}
{"reaction": "COCC1CC1CC#N + [H][H] (hydrogen) → COCCC(C)CC#N", "type": "opening of the three-membered ring with hydrogen", "delta_h_kj_per_mol": -156.5}
{"reaction": "COCC1CC1CC#N + ClCl (chlorine) → COCC1CC1C(Cl)C#N + Cl (hydrogen chloride)", "type": "chlorination of a saturated carbon", "delta_h_kj_per_mol": -102.3}
{"reaction": "COCC1CC1c1ccc(OC)cc1 + C (methane) → COC (dimethyl ether) + COc1ccc(C2CC2C)cc1", "type": "exchange of groups with methane", "delta_h_kj_per_mol": 22.6}
{"reaction": "COCC1CC1c1ccc(OC)cc1 + [H][H] (hydrogen) → COCCCCc1ccc(OC)cc1", "type": "opening of the three-membered ring with hydrogen", "delta_h_kj_per_mol": -143.1}
{"reaction": "COc1ccc(C2CC2OC)cc1 + ClCl (chlorine) → COc1ccc(C2CC2OC)c(Cl)c1 + Cl (hydrogen chloride)", "type": "chlorination of the aromatic ring", "delta_h_kj_per_mol": -125.3}
{"reaction": "COc1ccc(C2CC2OC)cc1 + O[N+](=O)[O-] (nitric acid) → COc1ccc(C2CC2OC)c([N+](=O)[O-])c1 + O (water)", "type": "nitration of the aromatic ring with nitric acid", "delta_h_kj_per_mol": -121.1}
{"reaction": "COc1ccc(C2CC2S(C)=O)cc1 + ClCl (chlorine) → COc1ccc(C2CC2S(C)=O)c(Cl)c1 + Cl (hydrogen chloride)", "type": "chlorination of the aromatic ring", "delta_h_kj_per_mol": -123.5}
{"reaction": "COc1ccc(C2CC2S(C)=O)cc1 + ClCl (chlorine) → COc1ccc(C2CC2S(C)=O)cc1Cl + Cl (hydrogen chloride)", "type": "chlorination of the aromatic ring", "delta_h_kj_per_mol": -114.2}
{"reaction": "CP(C)C1CC1 (dimethylphosphinocyclopropane) + [H][H] (hydrogen) → CCCP(C)C", "type": "opening of the three-membered ring with hydrogen", "delta_h_kj_per_mol": -146.0}
{"reaction": "CP(C)C1CC1 (dimethylphosphinocyclopropane) + ClCl (chlorine) → CP(C)C1CC1Cl + Cl (hydrogen chloride)", "type": "chlorination of a saturated carbon", "delta_h_kj_per_mol": -117.8}
{"reaction": "CP(C)C1CC1S + ClCl (chlorine) → CP(CCl)C1CC1S + Cl (hydrogen chloride)", "type": "chlorination of a saturated carbon", "delta_h_kj_per_mol": -112.9}
{"reaction": "CP(C)C1CC1S + [H][H] (hydrogen) → CC(CS)P(C)C", "type": "opening of the three-membered ring with hydrogen", "delta_h_kj_per_mol": -141.6}
{"reaction": "CP(C)C1CC1[SiH3] + ClCl (chlorine) → CP(C)C1CC1([SiH3])Cl + Cl (hydrogen chloride)", "type": "chlorination of a saturated carbon", "delta_h_kj_per_mol": -113.6}
{"reaction": "CP(C)C1CC1[SiH3] + ClCl (chlorine) → CP(C)C1C([SiH3])C1Cl + Cl (hydrogen chloride)", "type": "chlorination of a saturated carbon", "delta_h_kj_per_mol": -116.7}